# Isomers of C7H11ClF2O2 (computed, gas phase, 298.15 K, ±0.02 eV)

{"isomer": "C[C@@H](CC(F)F)OC(=O)CCCl", "enthalpy_above_the_lowest_of_these_ev": 0.000}
{"isomer": "C[C@@H](CCCl)OC(=O)CC(F)F", "enthalpy_above_the_lowest_of_these_ev": 0.027}